# Computed conformers of C[C@@](N)(O)c1cnc(Cl)c(Br)c1C(=O)C/C=N\O (isolated molecules, atoms numbered as in the SMILES, hydrogens last, from a machine-learned potential, ±0.4 kJ/mol)

conformer,shape,relative energy (kJ/mol)
1,C1-C2-N3-H22 44°; C1-C2-O4-H24 -50°; C1-C2-C5-C6 -98°; C10-C12-C13-O14 94°; C12-C13-C15-C16 -145°,0.00
2,C1-C2-N3-H22 64°; C1-C2-O4-H24 177°; C1-C2-C5-C6 -8°; C10-C12-C13-O14 -108°; C12-C13-C15-C16 -147°; hydrogen bond O4-H···O14 1.93 Å,1.25
3,C1-C2-N3-H22 61°; C1-C2-O4-H24 -171°; C1-C2-C5-C6 71°; C10-C12-C13-O14 89°; C12-C13-C15-C16 179°,3.51
4,C1-C2-N3-H22 177°; C1-C2-O4-H24 51°; C1-C2-C5-C6 26°; C10-C12-C13-O14 99°; C12-C13-C15-C16 -137°; hydrogen bond O4-H···O18 2.18 Å,4.46